# Computed geometry (gas phase, Å, at the energy minimum)

## C=C[C@@H](COC)OC/C=C\Cc1ccccc1, C15H20O2

Rotational constants (GHz): 0.740, 0.290, 0.235

37
C=C[C@@H](COC)OC/C=C\Cc1ccccc1
C 1.96 1.06 0.79
H 2.03 0.24 2.76
C 3.30 -2.47 1.69
C -0.11 -2.70 0.96
C 2.05 -2.25 2.08
H 0.35 -3.59 0.54
H -0.58 -2.96 1.92
H -2.53 3.38 -3.84
C -1.71 0.32 -2.65
H 1.74 -2.51 3.09
H -2.91 -1.42 -0.17
H 0.66 1.32 2.49
C -0.79 2.05 -1.25
C 1.41 1.91 -0.08
C 0.98 -1.67 1.19
H 4.03 -2.91 2.34
H -2.71 -2.39 1.31
H -1.22 4.06 -1.86
H 3.62 -2.21 0.69
H -1.97 -0.78 1.20
H -2.85 0.98 -4.35
O -1.09 -2.26 0.03
O 0.37 -0.53 1.78
H -0.54 -0.05 -0.90
C -0.97 0.70 -1.54
C -2.23 -1.68 0.64
C 0.02 2.46 -0.03
C -2.27 1.28 -3.49
C 1.28 0.55 2.03
C -1.35 3.01 -2.08
H 2.00 2.21 -0.94
H 0.06 3.55 0.02
H -1.84 -0.74 -2.86
C -2.09 2.63 -3.20
H 2.97 0.72 0.61
H -0.49 2.11 0.87
H 1.42 -1.40 0.23

## C=C[C@@H](COC)OC/C=C/Cl, C8H13ClO2

Rotational constants (GHz): 1.404, 0.430, 0.350

24
C=C[C@@H](COC)OC/C=C/Cl
H 1.85 0.90 -0.76
O 0.22 0.35 0.39
H 0.16 0.26 -3.97
H -0.99 1.58 -0.74
C 1.35 1.16 0.18
H -0.25 -2.00 0.89
C -2.04 -0.17 -0.13
H 3.24 1.55 1.25
H 1.06 2.22 0.11
C -0.30 -0.04 -1.94
H -1.53 -3.24 0.88
H -1.71 -1.78 1.88
H -2.86 0.12 -0.79
C -0.77 0.51 -0.62
H -2.25 0.18 0.88
O -2.00 -1.58 -0.17
H -0.38 1.76 -3.03
Cl 3.22 0.01 3.64
H 1.18 -0.39 2.46
C -0.17 0.69 -3.04
C 2.32 0.99 1.31
C -1.33 -2.17 0.93
C 2.08 0.19 2.34
H -0.09 -1.11 -1.95

## C=C[C@@H](COC)OC/C=C\Cl, C8H13ClO2

Rotational constants (GHz): 1.495, 0.452, 0.421

24
C=C[C@@H](COC)OC/C=C\Cl
C -0.11 2.83 0.11
C 0.21 -0.18 0.19
O -1.10 -2.16 0.23
H -1.32 -0.65 1.62
C -0.45 3.26 -1.10
H 0.16 -1.62 1.78
H 1.70 1.79 -0.42
H -2.20 -3.85 0.26
C 1.33 -0.81 -0.56
H 2.30 -1.22 -2.39
H -1.33 3.85 -1.29
H 0.74 -0.23 -2.49
H -1.17 -3.62 1.69
H 1.71 2.54 1.19
Cl 0.47 2.95 -2.53
H -0.77 3.09 0.92
C -0.54 -1.18 1.06
C 1.09 2.00 0.46
C -1.81 -3.12 0.97
H -2.65 -2.66 1.51
O 0.70 0.80 1.11
C 1.47 -0.75 -1.88
H -0.50 0.27 -0.51
H 2.07 -1.33 0.05

## C=C[C@@H](COC)OC/C=C/NC(C)=O, C10H17NO3

Rotational constants (GHz): 1.958, 0.193, 0.184

31
C=C[C@@H](COC)OC/C=C/NC(C)=O
H 5.90 0.47 2.48
C -1.66 -0.40 0.43
O 4.09 -0.01 1.71
C -4.36 0.09 -1.99
H -6.08 0.93 -0.95
C 2.57 -0.80 -0.56
H 1.98 -1.49 1.37
H -0.28 -1.76 1.34
H 2.76 1.43 1.03
O 0.66 -0.04 0.74
C 2.02 -0.38 -1.70
H 1.09 0.16 -1.70
O -3.94 -0.47 -2.98
H -4.05 0.61 -0.03
H -2.06 -0.94 -1.58
H 3.51 -1.33 -0.56
H -5.55 1.80 -2.39
C 4.91 0.91 2.40
C -2.39 -0.44 -0.69
H 2.50 -0.57 -2.65
H 4.97 1.86 1.87
H 2.32 0.63 2.56
C -5.68 0.81 -1.96
H -6.40 0.27 -2.57
C 2.78 0.47 1.58
H -2.01 0.13 1.31
H 4.52 1.10 3.41
C -0.32 -1.05 0.51
N -3.65 0.13 -0.82
H -0.11 -1.59 -0.42
C 1.97 -0.55 0.80

## C=C[C@@H](COC)OC/C=C/OC, C9H16O3

Rotational constants (GHz): 1.534, 0.344, 0.294

28
C=C[C@@H](COC)OC/C=C/OC
H -4.54 1.75 -1.32
C 1.78 -0.63 -2.64
O 2.66 -1.66 1.33
H 4.06 -0.43 2.23
H 2.49 -0.78 -3.44
C -4.04 2.64 -0.93
C -2.20 0.63 -0.33
H 2.80 -1.07 3.31
C 1.79 -0.63 0.95
H 0.93 0.01 -2.82
H -1.55 -1.41 -0.25
H 4.07 -2.15 2.69
C 3.44 -1.30 2.45
C 1.95 -1.23 -1.46
H -2.47 0.70 -1.37
O 0.02 -0.13 -0.59
H -2.44 1.38 1.63
H -4.74 3.47 -0.90
H 1.08 -0.40 1.76
C -2.72 1.45 0.59
H -1.09 -0.42 1.15
C 1.03 -1.08 -0.29
O -3.62 2.44 0.41
C -1.22 -0.41 0.06
H 0.57 -2.05 -0.07
H 2.35 0.29 0.71
H 2.80 -1.87 -1.28
H -3.20 2.90 -1.57